Computed conformers (isolated molecules, atoms numbered as in the SMILES, hydrogens last, from a machine-learned potential, ±0.4 kJ/mol)

C=COC/C=C/[C@H]1CO1

| conformer | shape | ΔE (kJ/mol) |
| --- | --- | --- |
| 1 | C1-C2-O3-C4 -1°; C2-O3-C4-C5 -177°; O3-C4-C5-C6 -124°; C5-C6-C7-C8 -69° | 0.00 |
| 2 | C1-C2-O3-C4 6°; C2-O3-C4-C5 -82°; O3-C4-C5-C6 -4°; C5-C6-C7-C8 -71° | 1.38 |
| 3 | C1-C2-O3-C4 -7°; C2-O3-C4-C5 83°; O3-C4-C5-C6 2°; C5-C6-C7-C8 -71° | 1.50 |
| 4 | C1-C2-O3-C4 2°; C2-O3-C4-C5 -80°; O3-C4-C5-C6 -120°; C5-C6-C7-C8 -69° | 4.11 |
| 5 | C1-C2-O3-C4 -1°; C2-O3-C4-C5 -178°; O3-C4-C5-C6 -127°; C5-C6-C7-C8 37° | 6.54 |

C=COC/C=C/CC#N

| conformer | shape | ΔE (kJ/mol) |
| --- | --- | --- |
| 1 | C1-C2-O3-C4 0°; C2-O3-C4-C5 -180°; O3-C4-C5-C6 0°; C5-C6-C7-C8 0° | 0.00 |
| 2 | C1-C2-O3-C4 -6°; C2-O3-C4-C5 82°; O3-C4-C5-C6 4°; C5-C6-C7-C8 1° | 3.22 |
| 3 | C1-C2-O3-C4 1°; C2-O3-C4-C5 178°; O3-C4-C5-C6 123°; C5-C6-C7-C8 -1° | 3.36 |
| 4 | C1-C2-O3-C4 1°; C2-O3-C4-C5 178°; O3-C4-C5-C6 124°; C5-C6-C7-C8 -123° | 5.34 |
| 5 | C1-C2-O3-C4 1°; C2-O3-C4-C5 78°; O3-C4-C5-C6 -131°; C5-C6-C7-C8 3° | 6.97 |

C=COC/C=C\CC#N

| conformer | shape | ΔE (kJ/mol) |
| --- | --- | --- |
| 1 | C1-C2-O3-C4 0°; C2-O3-C4-C5 -178°; O3-C4-C5-C6 -129°; C5-C6-C7-C8 -110° | 0.00 |
| 2 | C1-C2-O3-C4 0°; C2-O3-C4-C5 -177°; O3-C4-C5-C6 -115°; C5-C6-C7-C8 -115° | 0.23 |
| 3 | C1-C2-O3-C4 0°; C2-O3-C4-C5 178°; O3-C4-C5-C6 135°; C5-C6-C7-C8 -135° | 0.74 |
| 4 | C1-C2-O3-C4 1°; C2-O3-C4-C5 178°; O3-C4-C5-C6 22°; C5-C6-C7-C8 151° | 1.79 |

C=COC/C=C\CC(=O)O

| conformer | shape | ΔE (kJ/mol) |
| --- | --- | --- |
| 1 | C1-C2-O3-C4 -1°; C2-O3-C4-C5 -177°; O3-C4-C5-C6 -133°; C5-C6-C7-C8 148°; C6-C7-C8-O9 13° | 0.00 |
| 2 | C1-C2-O3-C4 0°; C2-O3-C4-C5 -177°; O3-C4-C5-C6 -126°; C5-C6-C7-C8 -126°; C6-C7-C8-O9 -6° | 0.90 |
| 3 | C1-C2-O3-C4 0°; C2-O3-C4-C5 -178°; O3-C4-C5-C6 -99°; C5-C6-C7-C8 -141°; C6-C7-C8-O9 -13° | 1.51 |
| 4 | C1-C2-O3-C4 4°; C2-O3-C4-C5 -75°; O3-C4-C5-C6 -26°; C5-C6-C7-C8 -51°; C6-C7-C8-O9 -18° | 1.74 |
| 5 | C1-C2-O3-C4 0°; C2-O3-C4-C5 -77°; O3-C4-C5-C6 136°; C5-C6-C7-C8 128°; C6-C7-C8-O9 5° | 3.01 |